**Electron affinities of radicals (calculated, isolated molecules, 298.15 K, ±0.5 kcal/mol)**

radical	anion	electron affinity (kcal/mol)
C=Cc1cocc1C([NH])=O	C=Cc1cocc1C([NH-])=O	71.6
C=Cc1cocc1C[NH]	C=Cc1cocc1C[NH-]	25.9
C=Cc1cocc1[NH]	C=Cc1cocc1[NH-]	31.4